**Calculated conformers (gas phase, atoms numbered as in the SMILES, hydrogens last, machine-learned potential, ±0.1 kcal/mol)**

O=C(C[C@H]1CC[C@@H]1O)[C@@H]1CCCc2ncncc2C1:

conformer,shape,relative energy (kcal/mol)
1,O1-C2-C3-C4 18°; C2-C3-C4-C5 -171°; C6-C7-O8-H28 -160°; O1-C2-C9-C10 -92°; hydrogen bond O8-H···O1 2.05 Å,0.00
2,O1-C2-C3-C4 -7°; C2-C3-C4-C5 -163°; C6-C7-O8-H28 -153°; O1-C2-C9-C10 -135°; hydrogen bond O8-H···O1 2.07 Å,0.13
3,O1-C2-C3-C4 104°; C2-C3-C4-C5 -156°; C6-C7-O8-H28 87°; O1-C2-C9-C10 96°,1.02
4,O1-C2-C3-C4 17°; C2-C3-C4-C5 73°; C6-C7-O8-H28 -51°; O1-C2-C9-C10 121°,1.09

O=C(C[C@H]1CC[C@H]2CC[C@H]2C1)c1ccnnn1:

conformer,shape,relative energy (kcal/mol)
1,O1-C2-C3-C4 -102°; C2-C3-C4-C5 65°; O1-C2-C12-C13 5°,0.00
2,O1-C2-C3-C4 -9°; C2-C3-C4-C5 168°; O1-C2-C12-C13 1°,0.00
3,O1-C2-C3-C4 102°; C2-C3-C4-C5 173°; O1-C2-C12-C13 -4°,0.01
4,O1-C2-C3-C4 10°; C2-C3-C4-C5 71°; O1-C2-C12-C13 0°,0.01
5,O1-C2-C3-C4 -74°; C2-C3-C4-C5 177°; O1-C2-C12-C13 0°,0.53

O=C(C[C@H]1CC[C@@H]2CC[C@H]2C1)c1ccnnn1:

conformer,shape,relative energy (kcal/mol)
1,O1-C2-C3-C4 104°; C2-C3-C4-C5 177°; O1-C2-C12-C13 -5°; C3 on C4 equatorial; C8 on C7 equatorial; C9 on C10 equatorial,0.00
2,O1-C2-C3-C4 -104°; C2-C3-C4-C5 62°; O1-C2-C12-C13 3°; C3 on C4 equatorial; C8 on C7 equatorial; C9 on C10 equatorial,0.07
3,O1-C2-C3-C4 11°; C2-C3-C4-C5 70°; O1-C2-C12-C13 -1°; C3 on C4 equatorial; C8 on C7 equatorial; C9 on C10 equatorial,0.11
4,O1-C2-C3-C4 -12°; C2-C3-C4-C5 165°; O1-C2-C12-C13 2°; C3 on C4 equatorial; C8 on C7 equatorial; C9 on C10 equatorial,0.17

O=C(C[C@H]1CC[C@@H]2CC[C@@H]2C1)c1ccnnn1:

conformer,shape,relative energy (kcal/mol)
1,O1-C2-C3-C4 -104°; C2-C3-C4-C5 66°; O1-C2-C12-C13 5°,0.00
2,O1-C2-C3-C4 106°; C2-C3-C4-C5 177°; O1-C2-C12-C13 -5°,0.01
3,O1-C2-C3-C4 9°; C2-C3-C4-C5 72°; O1-C2-C12-C13 -1°,0.05
4,O1-C2-C3-C4 -10°; C2-C3-C4-C5 167°; O1-C2-C12-C13 1°,0.18
5,O1-C2-C3-C4 -73°; C2-C3-C4-C5 176°; O1-C2-C12-C13 0°,0.56